**Geometry (calculated, isolated molecules, Å, at the energy minimum)**

52
C20H30N2
H -2.137 2.772 -0.967
C 2.093 1.487 -0.809
C 2.556 -0.637 -2.196
H -3.682 -1.061 2.907
H 0.010 -0.399 0.590
C -0.465 -2.900 -1.726
C 0.999 -2.645 -2.098
C -1.583 -0.619 2.792
N -1.042 1.114 -0.369
H 0.553 -0.379 2.984
H 1.297 1.792 -2.779
H 0.720 -1.685 5.044
H -1.977 2.568 0.776
H -0.948 -3.597 -2.409
H 3.783 0.190 -0.632
H -1.596 -1.296 -0.768
H -1.928 -1.429 -2.476
C -0.006 -0.505 -2.027
C 1.288 -1.230 -1.597
H -0.612 4.495 -0.077
H 2.602 2.394 -0.474
C -0.292 0.947 -1.620
H 0.073 1.143 1.447
C -1.373 -2.128 5.156
H -1.002 1.314 -2.374
H -0.522 -3.338 -0.729
H 3.323 -1.412 -2.260
C -0.342 -0.809 3.409
H -0.185 3.611 -2.339
H 1.124 -2.658 -3.185
H 0.416 3.264 0.634
H 0.095 -0.454 -3.119
H 1.380 -1.269 -0.506
C -2.610 -1.949 4.538
H -2.515 -0.105 1.066
N -1.732 0.154 1.648
H 1.349 3.987 -1.567
C 0.939 1.872 -1.746
C -0.257 3.471 -0.203
C -1.437 2.506 -0.169
C 0.486 3.319 -1.525
H 1.698 1.024 0.095
H 2.334 -0.350 -3.228
C -1.137 -1.507 -1.731
C -0.249 -1.554 4.582
H 3.774 1.131 -2.105
C -0.571 0.491 0.843
H -3.499 -2.390 4.967
C 3.134 0.557 -1.431
C -2.716 -1.205 3.376
H -1.292 -2.707 6.065
H 1.683 -3.384 -1.681
SMILES: c1ccc(NCN2CCC[C@H]3CCC[C@@H]4CCC[C@H]4[C@H]32)cc1

52
C20H30N2
H -3.318 2.487 -0.500
C 0.199 -2.333 0.165
C 3.137 1.127 -1.386
H -1.388 -3.868 2.682
C 4.613 2.535 -0.083
C -0.745 -1.272 0.732
H -0.229 -2.751 -0.750
H -3.688 1.465 1.556
H 1.878 -0.289 -2.108
H 0.588 1.886 -0.683
C 3.338 2.036 -0.343
H 6.690 2.525 -0.631
H -1.368 1.542 0.712
N -0.359 0.080 -1.317
C -2.113 0.867 0.269
N 1.877 0.640 -1.714
C -1.007 0.780 -2.426
H 6.345 0.901 -2.479
C -1.833 -2.081 1.477
H -1.154 2.775 -1.616
H -1.667 0.062 -2.921
H -3.860 -0.181 1.002
H -2.710 -2.145 0.828
C 0.774 0.810 -0.792
C 5.704 2.136 -0.840
H 2.509 2.358 0.270
H 4.098 0.029 -2.963
H -1.578 0.614 2.842
H -3.168 -1.937 3.142
H -2.075 -0.938 -0.877
H 0.814 -3.015 2.109
H -2.350 2.410 -2.841
C -2.802 1.603 -0.882
H -3.164 0.368 3.517
C -1.249 -3.502 1.664
H -0.236 1.068 -3.140
C -1.822 1.992 -1.982
C -2.263 -1.436 2.789
H 4.745 3.238 0.728
C -2.515 0.072 2.692
C -1.349 -0.337 -0.312
C -3.128 0.545 1.370
C 5.508 1.223 -1.875
H 1.014 0.424 0.204
H 0.658 -4.335 0.954
H -0.189 -0.692 1.477
H -1.749 -4.205 0.996
H -3.573 0.943 -1.297
C 4.245 0.726 -2.147
C 0.225 -3.386 1.268
H 1.184 -1.940 -0.085
H -1.494 -1.622 3.545
SMILES: c1ccc(NCN2CCC[C@H]3CCC[C@@H]4CCC[C@H]4[C@@H]32)cc1

31
C11H17N3
H 0.820 -1.874 -1.746
H 3.123 4.018 1.273
H -1.276 1.093 -1.538
C -0.031 3.034 1.930
C 1.175 3.705 2.120
H 1.491 -3.213 0.210
H 1.620 1.336 -1.768
C 0.854 2.151 -0.105
C -0.664 -3.374 0.066
N 2.022 2.775 0.073
H -1.632 -1.750 -1.968
H 1.605 -0.844 -0.535
H 0.606 -2.135 1.287
H -0.828 3.122 2.656
H 1.347 4.331 2.982
H -0.775 -4.140 0.835
H -2.002 -2.003 1.047
N 0.753 1.432 -1.271
C -0.204 2.239 0.814
C 0.719 -1.447 -0.730
H -1.111 1.674 0.663
H -2.780 -2.990 -0.189
H -0.184 0.210 -2.611
N -0.448 -0.578 -0.661
C -1.869 -2.442 0.057
H -0.603 -3.892 -0.896
C -1.667 -1.322 -0.949
C 0.612 -2.572 0.286
C -0.329 0.549 -1.574
H -2.507 -0.626 -0.920
C 2.163 3.531 1.164
SMILES: c1ccc(NCN2CCCCC2)nc1

49
C16H25N7S
H -0.084 1.939 2.549
H 4.750 0.086 2.543
H -3.192 4.237 -1.451
N -2.911 0.394 -1.248
C -1.877 1.046 2.154
H -0.599 -3.564 -1.912
C -2.815 2.551 -0.200
N 0.233 0.042 1.908
C -3.226 1.011 -2.397
H -2.630 3.143 0.682
H 2.419 -1.600 -0.046
H 1.522 1.947 0.384
C -3.355 2.379 -2.532
C -2.743 1.147 -0.153
S 3.002 -1.463 2.264
H -3.363 0.359 -3.252
N 1.526 -0.123 -3.057
H 2.586 0.837 -0.457
N -0.421 -0.801 -2.304
C 2.096 1.028 0.502
H 0.492 -2.615 2.083
C 0.273 0.207 -2.897
H 1.548 -3.570 1.059
C -0.224 -2.853 0.088
H 4.518 -0.290 0.834
H -3.611 2.818 -3.483
H -1.371 -0.740 -1.948
H -2.366 -0.518 0.881
C 1.833 -1.465 0.865
C 0.921 -2.674 1.081
C -3.127 3.159 -1.398
H -2.023 0.360 2.991
C 3.153 1.206 1.586
H 2.686 1.455 2.544
C 0.504 -1.776 -2.081
H -0.911 -2.006 0.159
H 0.778 -0.043 2.760
H 3.800 2.045 1.321
C 0.200 -3.049 -1.375
H -2.340 1.999 2.408
H 0.457 -0.162 -0.117
H 1.088 -3.678 -1.435
N 1.674 -1.397 -2.532
C 4.001 -0.043 1.763
N -2.549 0.462 1.022
H -0.173 1.143 -3.186
C 1.113 -0.120 0.753
H -0.790 -3.732 0.399
N -0.471 1.284 1.879
SMILES: c1ccc(NCNN[C@H]2CCCS[C@H]2CCCc2nnc[nH]2)nc1

49
C16H25N7S
C -1.049 2.477 3.209
C -0.436 -2.424 1.328
C 0.065 -0.475 -1.514
C -0.072 2.504 2.186
H 2.416 0.537 1.246
H 1.180 0.045 -4.282
H -0.681 -3.173 -0.636
H -2.758 3.471 4.010
H -1.297 0.724 -2.669
H 0.326 1.388 -2.549
H -2.484 -2.068 0.885
C -2.004 3.466 3.234
C 1.796 1.404 1.032
N -1.684 -1.886 1.462
C 1.404 -3.358 -0.127
H -0.933 5.162 0.524
H -2.429 -0.467 2.900
C -0.179 -1.593 -4.155
H -2.713 5.263 2.244
C -0.990 4.409 1.300
N 0.344 -1.962 2.269
H 0.763 2.138 -0.507
C 0.121 -0.108 -4.072
C -0.074 -3.383 0.247
C -1.984 4.468 2.257
S 0.950 -2.546 -3.096
H 3.016 -2.192 -0.857
H 0.678 0.696 2.663
N -0.404 -1.085 3.040
N 0.175 0.232 -0.239
H 1.958 -1.316 0.231
H -1.012 1.697 3.957
N 1.181 1.243 -0.275
H 1.987 -3.664 0.743
C 1.320 -1.310 -1.798
H -0.032 -1.975 -5.164
H -0.781 -1.158 -1.385
H -1.212 -1.794 -3.867
H 2.429 2.287 0.959
H 2.072 -0.627 -2.193
H 1.555 -4.116 -0.896
H -0.724 0.649 -0.009
C 1.969 -2.018 -0.599
H -0.339 -4.392 0.572
C -1.607 -1.058 2.536
N 0.895 1.543 2.157
C -0.235 0.465 -2.698
N -0.051 3.451 1.241
H -0.436 0.424 -4.845
SMILES: c1ccc(NCNN[C@H]2CCCS[C@@H]2CCCc2nnc[nH]2)nc1

34
C17H13N3S
H -1.557 -4.106 -3.739
C -2.308 -1.754 -0.737
N -2.614 -0.881 0.306
C 0.077 2.309 -0.401
H -4.372 -2.016 -1.274
C -1.639 -0.608 1.339
C 1.334 2.339 0.240
N 4.490 0.805 3.267
H -1.133 -1.522 1.672
C 2.325 3.312 -0.104
H 4.282 4.097 0.229
H -3.552 -0.991 0.650
C -3.349 -2.278 -1.514
C 1.604 1.372 1.235
N 3.308 0.570 2.849
C -0.864 1.367 -0.061
S 5.205 2.130 2.464
H 0.292 -3.186 -2.371
C -3.080 -3.118 -2.581
H -2.185 -0.213 2.197
C -0.591 0.406 0.933
C 2.886 1.426 1.862
C -0.991 -2.094 -1.058
H -0.167 -1.698 -0.483
H 0.868 -0.327 2.323
C 3.548 3.353 0.501
H -0.136 3.040 -1.169
C -0.733 -2.937 -2.136
C 3.825 2.388 1.503
H -1.821 1.337 -0.562
H 2.083 4.035 -0.873
C -1.767 -3.454 -2.904
C 0.633 0.410 1.566
H -3.900 -3.512 -3.166
SMILES: c1ccc(NCc2ccc3ccc4snnc4c3c2)cc1